# Conformers, calculated (gas phase, atoms numbered as in the SMILES, hydrogens last, ±0.4 kJ/mol)

## NC(=O)/C=C/C(=O)CC(F)F

conformer,shape,relative energy (kJ/mol)
1,H12-N1-C2-O3 178°; N1-C2-C4-C5 -180°; C4-C5-C6-O7 3°; C5-C6-C8-C9 168°; C6-C8-C9-F10 -73°,0.00
2,H12-N1-C2-O3 -7°; N1-C2-C4-C5 -173°; C4-C5-C6-O7 -164°; C5-C6-C8-C9 -102°; C6-C8-C9-F10 68°,3.45
3,H12-N1-C2-O3 -178°; N1-C2-C4-C5 179°; C4-C5-C6-O7 178°; C5-C6-C8-C9 -164°; C6-C8-C9-F10 72°,3.47
4,H12-N1-C2-O3 164°; N1-C2-C4-C5 -22°; C4-C5-C6-O7 -175°; C5-C6-C8-C9 165°; C6-C8-C9-F10 171°,6.13
5,H12-N1-C2-O3 -8°; N1-C2-C4-C5 27°; C4-C5-C6-O7 169°; C5-C6-C8-C9 104°; C6-C8-C9-F10 177°,7.14

## NC(=O)/C=C\C(=O)CC(F)F

conformer,shape,relative energy (kJ/mol)
1,H12-N1-C2-O3 179°; N1-C2-C4-C5 6°; C4-C5-C6-O7 -8°; C5-C6-C8-C9 -169°; C6-C8-C9-F10 -171°; hydrogen bond N1-H···O7 1.81 Å,0.00
2,H12-N1-C2-O3 -180°; N1-C2-C4-C5 -4°; C4-C5-C6-O7 5°; C5-C6-C8-C9 -169°; C6-C8-C9-F10 -171°; hydrogen bond N1-H···O7 1.81 Å,0.08
3,H12-N1-C2-O3 -179°; N1-C2-C4-C5 179°; C4-C5-C6-O7 113°; C5-C6-C8-C9 -104°; C6-C8-C9-F10 -180°,1.91
4,H12-N1-C2-O3 -5°; N1-C2-C4-C5 -177°; C4-C5-C6-O7 100°; C5-C6-C8-C9 -178°; C6-C8-C9-F10 -168°,3.19

## NC(=O)/C=C/C(=O)CC(N)=O

conformer,shape,relative energy (kJ/mol)
1,H12-N1-C2-O3 6°; N1-C2-C4-C5 173°; C4-C5-C6-O7 164°; C5-C6-C8-C9 82°; C6-C8-C9-N10 68°,0.00
2,H12-N1-C2-O3 -180°; N1-C2-C4-C5 180°; C4-C5-C6-O7 -1°; C5-C6-C8-C9 171°; C6-C8-C9-N10 17°; hydrogen bond N10-H···O7 1.95 Å,3.03
3,H12-N1-C2-O3 -179°; N1-C2-C4-C5 179°; C4-C5-C6-O7 176°; C5-C6-C8-C9 -167°; C6-C8-C9-N10 -22°; hydrogen bond N10-H···O7 1.95 Å,5.75
4,H12-N1-C2-O3 163°; N1-C2-C4-C5 -22°; C4-C5-C6-O7 -173°; C5-C6-C8-C9 169°; C6-C8-C9-N10 22°; hydrogen bond N10-H···O7 1.95 Å,10.23